# Molecules in contact (computed, isolated molecules, best geometry found, against the relaxed molecules far apart, ±0.4 kJ/mol)

pair: interaction energy (kJ/mol) | closest contact
hydrogen cyanide, C#N with sulfur dioxide, O=S=O: -13.4 | N···S 3.04 Å
ON1CC1 with fluoroform, FC(F)F: -19.6 | H···F 2.17 Å
CBCP(C)C with hydrogen bromide, Br: -25.2 | P···H 2.32 Å